# Calculated reaction thermochemistry (gas phase, 298.15 K, ±1.8 to 4 kJ/mol)

reaction: type | heat of reaction (kJ/mol) | Gibbs energy of reaction (kJ/mol) | log10 K
CC(=O)Nc1ccc(C(C)C)cn1 + chlorine, ClCl -> CC(=O)Nc1ccc(C(C)C)c(Cl)n1 + hydrogen chloride, Cl: chlorination of the aromatic ring | -126 | -124 | 21.7
CC(=O)Nc1ccc(C(C)C)cn1 + chlorine, ClCl -> CC(=O)Nc1ncc(C(C)C)cc1Cl + hydrogen chloride, Cl: chlorination of the aromatic ring | -106 | -101 | 17.8
CC(=O)Nc1ccc(C(C)C)cn1 + water, O -> acetic acid, CC(=O)O + CC(C)c1ccc(N)nc1: hydrolysis of the C(=O)-N bond | 9 | 3 | -0.5
CC(=O)Nc1ccc(C(C)C)cn1 + chlorine, ClCl -> CC(=O)Nc1ccc(C(C)(C)Cl)cn1 + hydrogen chloride, Cl: chlorination of a saturated carbon | -129 | -124 | 21.7
N#CCC=CO + methane, C -> acetonitrile, CC#N + CC=CO: exchange of groups with methane | 4 | -4 | 0.7
N#CCC=CO + hydrogen, [H][H] -> N#CCCCO: hydrogenation of the C=C bond | -113 | -78 | 13.7
N#CCC=CO + hydrogen chloride, Cl -> N#CCC(Cl)CO: addition of hydrogen chloride to the C=C bond | -52 | -7 | 1.2
N#CCC=CO + 1,3-butadiene, C=CC=C -> N#CCC1CC=CCC1O: Diels-Alder reaction with 1,3-butadiene | -170 | -109 | 19.1
CC(=O)NCOC(=O)C(N)S + water, O -> CC(=O)NCO + NC(S)C(=O)O: hydrolysis of the C(=O)-O bond | 4 | -2 | 0.4
CC(=O)NCOC(=O)C(N)S + methane, C -> CC(=O)NCOC(C)=O + NCS: exchange of groups with methane | 3 | -10 | 1.7
CC(=O)NCOC(=O)C(N)S + chlorine, ClCl -> CC(=O)NCOC(=O)C(N)(S)Cl + hydrogen chloride, Cl: chlorination of a saturated carbon | -122 | -116 | 20.4
CC(=O)NCOC(=O)C(N)S + chlorine, ClCl -> NC(S)C(=O)OCNC(=O)CCl + hydrogen chloride, Cl: chlorination of a saturated carbon | -109 | -103 | 18.1
COCc1ccc(COC)o1 + chlorine, ClCl -> COCc1cc(Cl)c(COC)o1 + hydrogen chloride, Cl: chlorination of the aromatic ring | -113 | -111 | 19.4
COCc1ccc(COC)o1 + chlorine, ClCl -> COCc1ccc(COCCl)o1 + hydrogen chloride, Cl: chlorination of a saturated carbon | -134 | -130 | 22.8
COCc1ccc(COC)o1 + nitric acid, O[N+](=O)[O-] -> COCc1cc([N+](=O)[O-])c(COC)o1 + water, O: nitration of the aromatic ring with nitric acid | -114 | -109 | 19.1
COCc1ccc(COC)o1 + methane, C -> dimethyl ether, COC + COCc1ccc(C)o1: exchange of groups with methane | 12 | 4 | -0.7
CC(=O)c1ccncc1CO + chlorine, ClCl -> CC(=O)c1ccncc1C(O)Cl + hydrogen chloride, Cl: chlorination of a saturated carbon | -136 | -133 | 23.4
CC(=O)c1ccncc1CO + hydroxylamine, NO -> CC(=NO)c1ccncc1CO + water, O: oxime formation | -49 | -43 | 7.6
CC(=O)c1ccncc1CO + methane, C -> CC(=O)c1ccncc1C + methanol, CO: exchange of groups with methane | 27 | 17 | -3.0
CC(=O)c1ccncc1CO -> CC(=O)c1ccncc1C=O + hydrogen, [H][H]: loss of hydrogen from the alcohol | 83 | 44 | -7.7
Nc1cc(Cl)cc(-c2ccccc2)c1 + chlorine, ClCl -> Nc1cc(Cl)cc(-c2ccccc2Cl)c1 + hydrogen chloride, Cl: chlorination of the aromatic ring | -116 | -113 | 19.8
Nc1cc(Cl)cc(-c2ccccc2)c1 + chlorine, ClCl -> Nc1cc(Cl)cc(-c2ccccc2)c1Cl + hydrogen chloride, Cl: chlorination of the aromatic ring | -118 | -115 | 20.1
Nc1cc(Cl)cc(-c2ccccc2)c1 + nitric acid, O[N+](=O)[O-] -> Nc1cc(Cl)cc(-c2ccc([N+](=O)[O-])cc2)c1 + water, O: nitration of the aromatic ring with nitric acid | -128 | -121 | 21.3
Nc1cc(Cl)cc(-c2ccccc2)c1 + nitric acid, O[N+](=O)[O-] -> Nc1cc(Cl)c([N+](=O)[O-])c(-c2ccccc2)c1 + water, O: nitration of the aromatic ring with nitric acid | -95 | -89 | 15.7
CO[SiH2]c1ccc(Cl)cc1 + chlorine, ClCl -> CO[SiH2]c1ccc(Cl)c(Cl)c1 + hydrogen chloride, Cl: chlorination of the aromatic ring | -114 | -111 | 19.5
CO[SiH2]c1ccc(Cl)cc1 + chlorine, ClCl -> CO[SiH2]c1ccc(Cl)cc1Cl + hydrogen chloride, Cl: chlorination of the aromatic ring | -125 | -123 | 21.6
CO[SiH2]c1ccc(Cl)cc1 + nitric acid, O[N+](=O)[O-] -> CO[SiH2]c1ccc(Cl)c([N+](=O)[O-])c1 + water, O: nitration of the aromatic ring with nitric acid | -97 | -91 | 16.0
CO[SiH2]c1ccc(Cl)cc1 + nitric acid, O[N+](=O)[O-] -> CO[SiH2]c1ccc(Cl)cc1[N+](=O)[O-] + water, O: nitration of the aromatic ring with nitric acid | -135 | -126 | 22.0
CC(F)(F)c1nc(Br)no1 + hydrogen chloride, Cl -> CC(F)(F)c1nc(Cl)no1 + hydrogen bromide, Br: exchange of bromine for chlorine | 3 | 3 | -0.5
CC(F)(F)c1nc(Br)no1 + methane, C -> ethane, CC + FC(F)c1nc(Br)no1: exchange of groups with methane | 47 | 42 | -7.3
CC(F)(F)c1nc(Br)no1 + chlorine, ClCl -> FC(F)(CCl)c1nc(Br)no1 + hydrogen chloride, Cl: chlorination of a saturated carbon | -95 | -92 | 16.1
CC(F)(F)c1nc(Br)no1 + methane, C -> CC(F)F + Cc1nc(Br)no1: exchange of groups with methane | -15 | -28 | 4.8
COc1c[nH]c2cc(C(C)=O)ccc12 + hydrogen, [H][H] -> COc1c[nH]c2cc(C(C)O)ccc12: hydrogenation of the C=O bond | -46 | -10 | 1.8
COc1c[nH]c2cc(C(C)=O)ccc12 + chlorine, ClCl -> COc1c[nH]c2cc(C(=O)CCl)ccc12 + hydrogen chloride, Cl: chlorination of a saturated carbon | -102 | -98 | 17.2
COc1c[nH]c2cc(C(C)=O)ccc12 + methanol, CO -> COc1c[nH]c2cc(C(C)(O)OC)ccc12: addition of methanol to the carbonyl group | -26 | 29 | -5.1
COc1c[nH]c2cc(C(C)=O)ccc12 + nitric acid, O[N+](=O)[O-] -> COc1c[nH]c2cc(C(C)=O)cc([N+](=O)[O-])c12 + water, O: nitration of the aromatic ring with nitric acid | -109 | -102 | 17.9
CN(C)COC(=O)C(O)O + chlorine, ClCl -> CN(CCl)COC(=O)C(O)O + hydrogen chloride, Cl: chlorination of a saturated carbon | -131 | -128 | 22.4
CN(C)COC(=O)C(O)O + chlorine, ClCl -> CN(C)COC(=O)C(O)(O)Cl + hydrogen chloride, Cl: chlorination of a saturated carbon | -136 | -132 | 23.2
CN(C)COC(=O)C(O)O + methane, C -> CC(=O)OCN(C)C + OCO: exchange of groups with methane | 11 | 2 | -0.4
CN(C)COC(=O)C(O)O + water, O -> CN(C)CO + O=C(O)C(O)O: hydrolysis of the C(=O)-O bond | 23 | 17 | -3.0
C#CCC(C)OC(C)=O + water, O -> C#CCC(C)O + acetic acid, CC(=O)O: hydrolysis of the C(=O)-O bond | 11 | 6 | -1.0
C#CCC(C)OC(C)=O + hydrogen, [H][H] -> C=CCC(C)OC(C)=O: hydrogenation of the C#C bond to C=C | -168 | -131 | 23.0
C#CCC(C)OC(C)=O + chlorine, ClCl -> C#CCC(C)(Cl)OC(C)=O + hydrogen chloride, Cl: chlorination of a saturated carbon | -119 | -114 | 20.0
C#CCC(C)OC(C)=O + methane, C -> C#CCC(C)OC=O + ethane, CC: exchange of groups with methane | 42 | 41 | -7.2
COC1CCCC2CNCC21C(C)(C)C + chlorine, ClCl -> COC1CCC(Cl)C2CNCC12C(C)(C)C + hydrogen chloride, Cl: chlorination of a saturated carbon | -129 | -129 | 22.6
COC1CCCC2CNCC21C(C)(C)C + chlorine, ClCl -> COC1CC(Cl)CC2CNCC21C(C)(C)C + hydrogen chloride, Cl: chlorination of a saturated carbon | -129 | -127 | 22.3
COC1CCCC2CNCC21C(C)(C)C + methane, C -> isobutane, CC(C)C + COC1CCCC2CNCC21C: exchange of groups with methane | -8 | -22 | 3.9